A distorted molecule: computed positions (Å) and forces (eV/Å, ±0.009); atoms in the order of the SMILES, hydrogens last

COC(=S)CS(C)(=O)=O

Energy above the relaxed shape: 0.808 eV

atom  x (Å)   y (Å)   z (Å)   Fx (eV/Å)  Fy (eV/Å)  Fz (eV/Å)
C1    -0.680  2.508   1.596   3.311      0.548      -2.065
O2    -0.612  1.746   0.329   0.294      2.384      0.092
C3    -0.890  0.506   0.301   -0.338     -2.510     3.215
S4    -1.346  -0.418  1.661   0.309      0.960      -1.495
C5    -0.650  -0.090  -1.002  -0.719     -3.497     -0.267
S6    0.981   -0.759  -1.331  2.068      1.823      6.719
C7    1.015   -2.290  -0.362  -0.586     0.427      -0.598
O8    1.918   0.183   -0.642  -1.670     -1.865     -2.000
O9    1.076   -1.132  -2.660  0.183      -0.344     -3.470
H10   -1.642  2.370   1.973   -1.310     0.132      0.936
H11   0.159   2.119   2.213   -0.986     0.110      -0.048
H12   -0.359  3.548   1.249   -1.015     -1.373     0.656
H13   -0.766  0.604   -1.748  -0.425     1.664      -1.975
H14   -1.300  -1.002  -1.181  0.441      1.311      0.209
H15   2.018   -2.688  -0.493  0.003      0.024      -0.007
H16   0.262   -2.957  -0.814  0.399      0.208      0.305
H17   0.792   -2.075  0.683   0.042      -0.003     -0.208

Bond to hydrogen, length, relaxed length, force on H away from its neighbour:
C1–H10 1.042 1.087 1.530
C1–H11 1.112 1.088 -0.809
C1–H12 1.142 1.084 -1.734
C5–H13 1.025 1.089 2.611
C5–H14 1.134 1.086 -1.340
C7–H15 1.087 1.088 -0.005
C7–H16 1.103 1.086 -0.523
C7–H17 1.090 1.085 -0.209